## Isomers, calculated (isolated molecules, 298.15 K, ±1.8 kJ/mol)

### C15H23N5OP2

| isomer | enthalpy above the lowest of these (kJ/mol) |
| --- | --- |
| CP(C)[C@H]1C[C@H]([P@](C)C/N=C\c2cc3nnccc3[nH]2)[C@@H](N)O1 | 27.3 |
| CP(C)[C@H]1C[C@@H]([P@](C)C/N=C/c2cc3nnccc3[nH]2)[C@@H](N)O1 | 5.7 |
| CP(C)[C@H]1C[C@H]([P@@](C)C/N=C/c2cc3nnccc3[nH]2)[C@H](N)O1 | 2.3 |
| CP(C)[C@H]1C[C@H]([P@](C)C/N=C/c2cc3nnccc3[nH]2)[C@H](N)O1 | 0.0 |

### C8H11FO3

| isomer | enthalpy above the lowest of these (kJ/mol) |
| --- | --- |
| C=C[C@H](OC/C=C\F)C(=O)OC | 179.7 |
| C=C[C@H](F)OC/C=C\OC(C)=O | 121.2 |
| C=C[C@H](CF)O/C=C\CC(=O)O | 112.6 |
| C=C(CF)CO/C=C\CC(=O)O | 109.9 |
| C=CO[C@H](/C=C/CF)CC(=O)O | 107.3 |
| CO[C@](O)(CCF)c1ccco1 | 97.8 |
| C=C[C@H](F)OC(=O)CCC(C)=O | 19.1 |
| COC(=O)[C@H]1[C@@H](F)CC[C@@H]1C=O | 0.0 |